# Heats of reaction, computed (isolated molecules, 298.15 K, machine-learned potential, ±0.6 kcal/mol)

reaction: type, heat of reaction (kcal/mol), ΔG (kcal/mol)
CC(N)(C#N)B(O)O + chlorine (ClCl) ⇌ N#CC(N)(CCl)B(O)O + hydrogen chloride (Cl): chlorination of a saturated carbon, -27.5, -27.0
CC(N)(C#N)B(O)O + methane (C) ⇌ acetonitrile (CC#N) + CC(N)B(O)O: exchange of groups with methane, 1.4, 0.2
CC(N)(C#N)B(O)O + water (O) ⇌ CC(N)(B(O)O)C(N)=O: addition of water to the C≡N bond, -25.8, -13.6
CC(N)(C#N)C#N + chlorine (ClCl) ⇌ N#CC(N)(C#N)CCl + hydrogen chloride (Cl): chlorination of a saturated carbon, -25.0, -24.4
CC(N)(C#N)C#N + water (O) ⇌ CC(N)(C#N)C(N)=O: addition of water to the C≡N bond, -25.1, -13.6
CC(N)(C#N)C#N + methane (C) ⇌ ethane (CC) + N#CC(N)C#N: exchange of groups with methane, 7.1, 6.0
CC(N)(C#N)C#N + methane (C) ⇌ hydrogen cyanide (C#N) + CC(C)(N)C#N: exchange of groups with methane, -1.7, -1.8